Enthalpies of isomers of C9H15NO, computed (isolated molecules, 298.15 K, ±0.5 kcal/mol):

isomer: ΔH relative to the lowest isomer listed (kcal/mol)
- C=C(C)CN(C=O)CC(=C)C: 0.0
- C=CCN(C=O)CC1CCC1: 12.1
- C=CCCN(C=O)CC1CC1: 13.8